**Conformers (computed, gas phase, atoms numbered as in the SMILES, hydrogens last, ±0.4 kJ/mol)**

CC(=O)NCC(=O)C(=O)Cc1ccc(C)cc1

conformer: shape | ΔE (kJ/mol)
- 1: C1-C2-N4-C5 -170°; C2-N4-C5-C6 77°; N4-C5-C6-O7 -138°; C5-C6-C8-O9 31°; C6-C8-C10-C11 81° | 0.00
- 2: C1-C2-N4-C5 178°; C2-N4-C5-C6 -174°; N4-C5-C6-O7 -1°; C5-C6-C8-O9 16°; C6-C8-C10-C11 75° | 2.94
- 3: C1-C2-N4-C5 179°; C2-N4-C5-C6 -180°; N4-C5-C6-O7 0°; C5-C6-C8-O9 16°; C6-C8-C10-C11 77° | 2.99
- 4: C1-C2-N4-C5 -169°; C2-N4-C5-C6 74°; N4-C5-C6-O7 8°; C5-C6-C8-O9 6°; C6-C8-C10-C11 81° | 6.23
- 5: C1-C2-N4-C5 -169°; C2-N4-C5-C6 75°; N4-C5-C6-O7 4°; C5-C6-C8-O9 5°; C6-C8-C10-C11 79° | 6.38

CC(=O)NCC(=O)C(=O)Cc1ccc(F)cc1

- 1: C1-C2-N4-C5 173°; C2-N4-C5-C6 -42°; N4-C5-C6-O7 153°; C5-C6-C8-O9 -39°; C6-C8-C10-C11 -147° | 0.00
- 2: C1-C2-N4-C5 -177°; C2-N4-C5-C6 74°; N4-C5-C6-O7 -137°; C5-C6-C8-O9 32°; C6-C8-C10-C11 81° | 1.25
- 3: C1-C2-N4-C5 178°; C2-N4-C5-C6 -175°; N4-C5-C6-O7 0°; C5-C6-C8-O9 14°; C6-C8-C10-C11 76° | 2.98
- 4: C1-C2-N4-C5 -180°; C2-N4-C5-C6 179°; N4-C5-C6-O7 0°; C5-C6-C8-O9 12°; C6-C8-C10-C11 78° | 3.03
- 5: C1-C2-N4-C5 -179°; C2-N4-C5-C6 178°; N4-C5-C6-O7 0°; C5-C6-C8-O9 -1°; C6-C8-C10-C11 171° | 8.27

CC(=O)NCC(=O)C(=O)Cc1ccncc1

- 1: C1-C2-N4-C5 -174°; C2-N4-C5-C6 41°; N4-C5-C6-O7 -153°; C5-C6-C8-O9 37°; C6-C8-C10-C11 151° | 0.00
- 2: C1-C2-N4-C5 175°; C2-N4-C5-C6 -41°; N4-C5-C6-O7 152°; C5-C6-C8-O9 -38°; C6-C8-C10-C11 -143° | 0.18
- 3: C1-C2-N4-C5 -180°; C2-N4-C5-C6 -178°; N4-C5-C6-O7 0°; C5-C6-C8-O9 9°; C6-C8-C10-C11 78° | 5.18
- 4: C1-C2-N4-C5 -169°; C2-N4-C5-C6 70°; N4-C5-C6-O7 11°; C5-C6-C8-O9 1°; C6-C8-C10-C11 84° | 6.68
- 5: C1-C2-N4-C5 180°; C2-N4-C5-C6 -179°; N4-C5-C6-O7 0°; C5-C6-C8-O9 0°; C6-C8-C10-C11 180° | 9.23

CC(=O)OCC(=O)C(=O)CB(O)O

- 1: C1-C2-O4-C5 178°; C2-O4-C5-C6 -62°; O4-C5-C6-O7 -25°; C5-C6-C8-O9 21°; C6-C8-C10-B11 79°; hydrogen bond O12-H···O3 1.91 Å | 0.00
- 2: C1-C2-O4-C5 173°; C2-O4-C5-C6 -74°; O4-C5-C6-O7 1°; C5-C6-C8-O9 21°; C6-C8-C10-B11 64° | 19.86
- 3: C1-C2-O4-C5 174°; C2-O4-C5-C6 -75°; O4-C5-C6-O7 2°; C5-C6-C8-O9 17°; C6-C8-C10-B11 66° | 19.93
- 4: C1-C2-O4-C5 -176°; C2-O4-C5-C6 70°; O4-C5-C6-O7 15°; C5-C6-C8-O9 151°; C6-C8-C10-B11 132°; hydrogen bond O12-H···O9 2.01 Å | 29.30

CC(=O)OCC(=O)C(=O)CC(F)F

- 1: C1-C2-O4-C5 -177°; C2-O4-C5-C6 70°; O4-C5-C6-O7 9°; C5-C6-C8-O9 -8°; C6-C8-C10-C11 169° | 0.00
- 2: C1-C2-O4-C5 -179°; C2-O4-C5-C6 48°; O4-C5-C6-O7 -157°; C5-C6-C8-O9 35°; C6-C8-C10-C11 171° | 1.42
- 3: C1-C2-O4-C5 -176°; C2-O4-C5-C6 70°; O4-C5-C6-O7 6°; C5-C6-C8-O9 -13°; C6-C8-C10-C11 -66° | 1.69
- 4: C1-C2-O4-C5 -178°; C2-O4-C5-C6 -47°; O4-C5-C6-O7 156°; C5-C6-C8-O9 -29°; C6-C8-C10-C11 168° | 2.49
- 5: C1-C2-O4-C5 -178°; C2-O4-C5-C6 -46°; O4-C5-C6-O7 154°; C5-C6-C8-O9 -29°; C6-C8-C10-C11 72° | 4.88

CC(=O)OCC(=O)C(=O)CC(N)=O

- 1: C1-C2-O4-C5 -175°; C2-O4-C5-C6 72°; O4-C5-C6-O7 3°; C5-C6-C8-O9 23°; C6-C8-C10-C11 62° | 0.00
- 2: C1-C2-O4-C5 -175°; C2-O4-C5-C6 73°; O4-C5-C6-O7 2°; C5-C6-C8-O9 27°; C6-C8-C10-C11 64° | 0.05
- 3: C1-C2-O4-C5 -177°; C2-O4-C5-C6 72°; O4-C5-C6-O7 4°; C5-C6-C8-O9 -8°; C6-C8-C10-C11 85°; hydrogen bond N12-H···O7 2.11 Å | 0.53
- 4: C1-C2-O4-C5 -178°; C2-O4-C5-C6 72°; O4-C5-C6-O7 6°; C5-C6-C8-O9 -8°; C6-C8-C10-C11 -167°; hydrogen bond N12-H···O9 2.00 Å | 1.91
- 5: C1-C2-O4-C5 178°; C2-O4-C5-C6 48°; O4-C5-C6-O7 -158°; C5-C6-C8-O9 34°; C6-C8-C10-C11 173°; hydrogen bond N12-H···O9 1.99 Å | 3.43